**Bonds broken and formed (calculated, gas phase, 298.15 K, bond dissociation enthalpies in kJ/mol, ±1.9 kJ/mol)**

O=C(C=CO)CCl + C (methane) → CC(Cl)C(=O)C=CO + [H][H] (hydrogen); broken C-H in O=C(C=CO)CCl 374.6, C-H in C (methane) 438.0; formed C-C in CC(Cl)C(=O)C=CO 337.6, H-H in [H][H] (hydrogen) 435.4; ΔH 812.6 - 773.0 = 39.6 kJ/mol

O=C(C=CO)C[SiH3] + C (methane) → CC=CO + O=CC[SiH3]; broken C-C in O=C(C=CO)C[SiH3] 450.0, C-H in C (methane) 438.0; formed C-C in CC=CO 427.3, C-H in O=CC[SiH3] 371.7; ΔH 888.0 - 799.0 = 89.0 kJ/mol